## Computed conformers (gas phase, atoms numbered as in the SMILES, hydrogens last, machine-learned potential, ±0.004 eV)

### N#C[C@@](N)(CC(F)(F)F)[C@H]1CO1

conformer,shape,energy above the lowest (eV)
1,C2-C3-N4-H13 54°; C2-C3-C5-C6 68°; C3-C5-C6-F7 -174°; C2-C3-C10-C11 -15°,0.000
2,C2-C3-N4-H13 59°; C2-C3-C5-C6 -57°; C3-C5-C6-F7 -54°; C2-C3-C10-C11 -17°,0.012
3,C2-C3-N4-H13 -174°; C2-C3-C5-C6 172°; C3-C5-C6-F7 -68°; C2-C3-C10-C11 83°,0.074
4,C2-C3-N4-H13 -63°; C2-C3-C5-C6 170°; C3-C5-C6-F7 -73°; C2-C3-C10-C11 -20°,0.074
5,C2-C3-N4-H13 74°; C2-C3-C5-C6 -58°; C3-C5-C6-F7 63°; C2-C3-C10-C11 115°,0.080

19
N#C[C@@](N)(CC(F)(F)F)[C@H]1CO1 conformer 1, 0.000 eV
N -2.521 0.110 -1.177
C -1.583 -0.116 -0.539
C -0.423 -0.465 0.315
N -0.809 -1.394 1.372
C 0.666 -1.162 -0.511
C 1.374 -0.320 -1.544
F 2.202 -1.083 -2.263
F 0.533 0.274 -2.392
F 2.116 0.644 -0.981
C 0.104 0.771 1.018
C -0.248 2.130 0.627
O -0.879 1.491 1.749
H -1.263 -2.211 0.982
H -1.481 -0.937 1.978
H 0.234 -2.016 -1.032
H 1.419 -1.533 0.182
H 1.029 0.592 1.554
H 0.428 2.933 0.886
H -0.897 2.293 -0.223

19
N#C[C@@](N)(CC(F)(F)F)[C@H]1CO1 conformer 2, 0.012 eV
N -0.976 1.402 2.054
C -0.678 0.712 1.175
C -0.320 -0.207 0.069
N -1.477 -0.881 -0.499
C 0.476 0.519 -1.023
C -0.175 1.723 -1.658
F -1.393 1.450 -2.149
F 0.572 2.156 -2.678
F -0.314 2.738 -0.806
C 0.581 -1.306 0.610
C 1.282 -1.224 1.887
O 0.081 -1.997 1.742
H -2.151 -0.220 -0.859
H -1.927 -1.428 0.224
H 0.664 -0.199 -1.820
H 1.430 0.859 -0.621
H 0.968 -1.947 -0.175
H 2.180 -1.810 2.026
H 1.176 -0.340 2.501

19
N#C[C@@](N)(CC(F)(F)F)[C@H]1CO1 conformer 3, 0.074 eV
N 1.057 -0.914 2.904
C 0.671 -0.702 1.836
C 0.145 -0.397 0.488
N 0.164 -1.621 -0.289
C -1.252 0.230 0.720
C -1.940 0.800 -0.496
F -1.321 1.886 -0.965
F -3.189 1.163 -0.177
F -2.032 -0.075 -1.504
C 1.108 0.604 -0.147
C 2.325 0.148 -0.807
O 1.172 0.567 -1.561
H -0.101 -1.413 -1.242
H -0.485 -2.298 0.090
H -1.182 1.043 1.443
H -1.912 -0.528 1.139
H 1.079 1.597 0.287
H 2.527 -0.912 -0.849
H 3.167 0.823 -0.868

19
N#C[C@@](N)(CC(F)(F)F)[C@H]1CO1 conformer 4, 0.074 eV
N -1.533 -0.593 2.600
C -1.154 -0.422 1.522
C -0.627 -0.164 0.166
N -1.700 -0.477 -0.774
C -0.313 1.343 0.121
C 0.463 1.832 -1.078
F 1.748 1.458 -1.038
F 0.442 3.164 -1.128
F -0.035 1.382 -2.241
C 0.603 -1.035 -0.057
C 1.384 -1.628 1.026
O 0.423 -2.400 0.289
H -1.925 -1.462 -0.701
H -1.387 -0.305 -1.721
H 0.266 1.631 0.997
H -1.259 1.880 0.139
H 1.080 -0.879 -1.017
H 1.107 -1.434 2.053
H 2.416 -1.892 0.840

### COC(=O)[C@@H]1O[C@@H]1C1CCC1

conformer,shape,energy above the lowest (eV)
1,C1-O2-C3-O4 1°; O2-C3-C5-O6 -164°; O6-C7-C8-C9 -168°,0.000
2,C1-O2-C3-O4 -1°; O2-C3-C5-O6 7°; O6-C7-C8-C9 -163°,0.027
3,C1-O2-C3-O4 -2°; O2-C3-C5-O6 -26°; O6-C7-C8-C9 74°,0.049
4,C1-O2-C3-O4 0°; O2-C3-C5-O6 171°; O6-C7-C8-C9 75°,0.055

### COC(=O)[C@@H]1O[C@H]1C1CCC1

conformer,shape,energy above the lowest (eV)
1,C1-O2-C3-O4 1°; O2-C3-C5-O6 -152°; O6-C7-C8-C9 39°,0.000
2,C1-O2-C3-O4 0°; O2-C3-C5-O6 26°; O6-C7-C8-C9 40°,0.005
3,C1-O2-C3-O4 0°; O2-C3-C5-O6 -151°; O6-C7-C8-C9 -87°,0.033
4,C1-O2-C3-O4 1°; O2-C3-C5-O6 -153°; O6-C7-C8-C9 -71°,0.046
5,C1-O2-C3-O4 1°; O2-C3-C5-O6 -150°; O6-C7-C8-C9 153°,0.064

### N[C@@H]1C=C1Cc1ccccc1

conformer,shape,energy above the lowest (eV)
1,H12-N1-C2-C3 -96°; C3-C4-C5-C6 135°; C4-C5-C6-C7 60°,0.000
2,H12-N1-C2-C3 -97°; C3-C4-C5-C6 3°; C4-C5-C6-C7 -91°,0.010
3,H12-N1-C2-C3 38°; C3-C4-C5-C6 -120°; C4-C5-C6-C7 90°,0.011
4,H12-N1-C2-C3 -84°; C3-C4-C5-C6 -108°; C4-C5-C6-C7 -83°,0.016
5,H12-N1-C2-C3 158°; C3-C4-C5-C6 124°; C4-C5-C6-C7 91°,0.029

### C[Si](C)(C)C/C=C/[C@@H]1CO1

conformer,shape,energy above the lowest (eV)
1,C1-Si2-C5-C6 176°; Si2-C5-C6-C7 101°; C6-C7-C8-C9 -156°,0.000
2,C1-Si2-C5-C6 -63°; Si2-C5-C6-C7 104°; C6-C7-C8-C9 71°,0.034
3,C1-Si2-C5-C6 66°; Si2-C5-C6-C7 -102°; C6-C7-C8-C9 69°,0.037

### C[Si](C)(C)C/C=C\[C@@H]1CO1

conformer,shape,energy above the lowest (eV)
1,C1-Si2-C5-C6 -64°; Si2-C5-C6-C7 93°; C6-C7-C8-C9 -148°,0.000
2,C1-Si2-C5-C6 179°; Si2-C5-C6-C7 90°; C6-C7-C8-C9 79°,0.058
3,C1-Si2-C5-C6 58°; Si2-C5-C6-C7 89°; C6-C7-C8-C9 84°,0.058
4,C1-Si2-C5-C6 65°; Si2-C5-C6-C7 -99°; C6-C7-C8-C9 -75°,0.079